# Bond dissociation enthalpies, computed (gas phase, 298.15 K, some bonds left out, machine-learned potential, ±2 kJ/mol)

## O=C(CF)Nc1cccc(Br)c1

| bond | radicals formed | bond dissociation enthalpy (kJ/mol) |
| --- | --- | --- |
| C-Br | O=C(CF)Nc1c[c]ccc1 + [Br] | 342 |
| C-N | O=[C]CF + [NH]c1cccc(Br)c1 | 366 |
| C-C | O=[C]Nc1cccc(Br)c1 + [CH2]F | 373 |
| C-H | O=C([CH]F)Nc1cccc(Br)c1 + [H] | 398 |
| N-H | O=C(CF)[N]c1cccc(Br)c1 + [H] | 429 |
| C-F | [CH2]C(=O)Nc1cccc(Br)c1 + [F] | 452 |
| C-H | O=C(CF)Nc1c[c]cc(Br)c1 + [H] | 472 |
| C-H | O=C(CF)Nc1[c]ccc(Br)c1 + [H] | 477 |
| C-N | [NH]C(=O)CF + Brc1c[c]ccc1 | 478 |
| C-H | O=C(CF)Nc1[c]c(Br)ccc1 + [H] | 480 |
| C-H | O=C(CF)Nc1cc[c]c(Br)c1 + [H] | 480 |

## C=CC(OC=N)OC(C)=O

| bond | radicals formed | bond dissociation enthalpy (kJ/mol) |
| --- | --- | --- |
| C-O | C=C[CH]OC(C)=O + N=C[O] | 285 |
| C-O | C=C[CH]OC=N + CC([O])=O | 315 |
| C-H | C=C[C](OC=N)OC(C)=O + [H] | 378 |
| C-C | C=CC(O[C]=O)OC=N + [CH3] | 394 |
| C-O | C=CC([O])OC(C)=O + [CH]=N | 403 |
| C-O | C=CC([O])OC=N + C[C]=O | 410 |
| N-H | C=CC(OC=[N])OC(C)=O + [H] | 415 |
| C-H | [CH2]C(=O)OC(C=C)OC=N + [H] | 416 |
| C-H | C=CC(O[C]=N)OC(C)=O + [H] | 424 |
| C-C | [CH]=C + CC(=O)O[CH]OC=N | 427 |
| C-H | C=[C]C(OC=N)OC(C)=O + [H] | 466 |
| C-H | [CH]=CC(OC=N)OC(C)=O + [H] | 469 |

## CC(=O)NCNCBr

| bond | radicals formed | bond dissociation enthalpy (kJ/mol) |
| --- | --- | --- |
| C-N | [CH2]NC(C)=O + [NH]CBr | 357 |
| C-N | CC(=O)NC[NH] + [CH2]Br | 377 |
| C-C | [CH3] + O=[C]NCNCBr | 377 |
| C-H | CC(=O)N[CH]NCBr + [H] | 391 |
| C-N | CC([NH])=O + [CH2]NCBr | 392 |
| C-H | CC(=O)NCN[CH]Br + [H] | 406 |
| C-N | C[C]=O + [NH]CNCBr | 412 |
| C-H | [CH2]C(=O)NCNCBr + [H] | 413 |
| N-H | CC(=O)NC[N]CBr + [H] | 431 |

## NCNC(=O)c1cccc(CN)c1

| bond | radicals formed | bond dissociation enthalpy (kJ/mol) |
| --- | --- | --- |
| C-N | [CH2]c1cccc(C(=O)NCN)c1 + [NH2] | 307 |
| C-H | N[CH]c1cccc(C(=O)NCN)c1 + [H] | 334 |
| C-N | [NH2] + [CH2]NC(=O)c1cccc(CN)c1 | 343 |
| C-N | [CH2]N + [NH]C(=O)c1cccc(CN)c1 | 380 |
| C-H | N[CH]NC(=O)c1cccc(CN)c1 + [H] | 390 |
| C-C | NCNC(=O)c1c[c]ccc1 + [CH2]N | 400 |
| C-N | [NH]CN + NCc1cccc([C]=O)c1 | 403 |
| N-H | [NH]Cc1cccc(C(=O)NCN)c1 + [H] | 418 |
| C-C | NCN[C]=O + NCc1c[c]ccc1 | 424 |
| N-H | [NH]CNC(=O)c1cccc(CN)c1 + [H] | 425 |
| N-H | NC[N]C(=O)c1cccc(CN)c1 + [H] | 446 |
| C-H | NCNC(=O)c1[c]c(CN)ccc1 + [H] | 463 |
| C-H | NCNC(=O)c1[c]ccc(CN)c1 + [H] | 463 |
| C-H | NCNC(=O)c1cc[c]c(CN)c1 + [H] | 470 |
| C-H | NCNC(=O)c1c[c]cc(CN)c1 + [H] | 471 |

## COC(Cl)CN

| bond | radicals formed | bond dissociation enthalpy (kJ/mol) |
| --- | --- | --- |
| C-O | [CH3] + NCC([O])Cl | 346 |
| C-C | CO[CH]Cl + [CH2]N | 348 |
| C-Cl | CO[CH]CN + [Cl] | 358 |
| C-N | [CH2]C(Cl)OC + [NH2] | 365 |
| C-O | C[O] + NC[CH]Cl | 373 |
| C-H | COC(Cl)[CH]N + [H] | 379 |
| C-H | CO[C](Cl)CN + [H] | 402 |
| C-H | [CH2]OC(Cl)CN + [H] | 412 |
| N-H | COC(Cl)C[NH] + [H] | 426 |

## NC(=O)C=CC(C=O)C(=O)O

| bond | radicals formed | bond dissociation enthalpy (kJ/mol) |
| --- | --- | --- |
| C-C | NC(=O)C=C[CH]C(=O)O + [CH]=O | 270 |
| C-C | NC(=O)C=C[CH]C=O + O=[C]O | 304 |
| C-H | NC(=O)C=C[C](C=O)C(=O)O + [H] | 338 |
| C-H | NC(=O)C=CC([C]=O)C(=O)O + [H] | 384 |
| C-C | [CH]=CC(N)=O + O=C[CH]C(=O)O | 393 |
| C-N | [NH2] + O=[C]C=CC(C=O)C(=O)O | 433 |
| C-C | N[C]=O + [CH]=CC(C=O)C(=O)O | 436 |
| C-H | NC(=O)[C]=CC(C=O)C(=O)O + [H] | 461 |
| C-H | NC(=O)C=[C]C(C=O)C(=O)O + [H] | 462 |
| C-O | NC(=O)C=CC([C]=O)C=O + [OH] | 475 |
| O-H | NC(=O)C=CC(C=O)C([O])=O + [H] | 476 |
| N-H | [NH]C(=O)C=CC(C=O)C(=O)O + [H] | 482 |

## C=Cc1cccc(NCS(C)(=O)=O)c1

| bond | radicals formed | bond dissociation enthalpy (kJ/mol) |
| --- | --- | --- |
| C-S | [CH2]Nc1cccc(C=C)c1 + C[S](=O)=O | 266 |
| C-S | C=Cc1cccc(NC[S](=O)=O)c1 + [CH3] | 285 |
| C-N | C=Cc1cccc([NH])c1 + [CH2]S(C)(=O)=O | 320 |
| C-H | C=Cc1cccc(N[CH]S(C)(=O)=O)c1 + [H] | 367 |
| N-H | C=Cc1cccc([N]CS(C)(=O)=O)c1 + [H] | 371 |
| C-N | C=Cc1c[c]ccc1 + CS(=O)(=O)C[NH] | 426 |
| C-H | C=[C]c1cccc(NCS(C)(=O)=O)c1 + [H] | 433 |
| C-H | [CH2]S(=O)(=O)CNc1cccc(C=C)c1 + [H] | 437 |
| C-H | [CH]=Cc1cccc(NCS(C)(=O)=O)c1 + [H] | 463 |
| C-H | C=Cc1[c]c(NCS(C)(=O)=O)ccc1 + [H] | 466 |
| C-H | C=Cc1cc[c]c(NCS(C)(=O)=O)c1 + [H] | 470 |
| C-H | C=Cc1c[c]cc(NCS(C)(=O)=O)c1 + [H] | 472 |
| C-H | C=Cc1[c]ccc(NCS(C)(=O)=O)c1 + [H] | 477 |
| C-C | [CH]=C + CS(=O)(=O)CNc1c[c]ccc1 | 485 |

## CS(=O)(=O)CNC(=O)C[N+](=O)[O-]

| bond | radicals formed | bond dissociation enthalpy (kJ/mol) |
| --- | --- | --- |
| C-N | [CH2]C(=O)NCS(C)(=O)=O + O=[N+][O-] | 221 |
| C-S | C[S](=O)=O + [CH2]NC(=O)C[N+](=O)[O-] | 268 |
| C-S | [CH3] + O=C(C[N+](=O)[O-])NC[S](=O)=O | 304 |
| C-C | CS(=O)(=O)CN[C]=O + [CH2][N+](=O)[O-] | 357 |
| C-H | CS(=O)(=O)[CH]NC(=O)C[N+](=O)[O-] + [H] | 393 |
| C-H | CS(=O)(=O)CNC(=O)[CH][N+](=O)[O-] + [H] | 402 |
| C-N | CS(=O)(=O)C[NH] + O=[C]C[N+](=O)[O-] | 416 |
| C-N | [CH2]S(C)(=O)=O + [NH]C(=O)C[N+](=O)[O-] | 420 |
| C-H | [CH2]S(=O)(=O)CNC(=O)C[N+](=O)[O-] + [H] | 435 |
| N-H | CS(=O)(=O)C[N]C(=O)C[N+](=O)[O-] + [H] | 471 |